## Calculated bond lengths and angles (isolated molecules, atoms numbered as in the SMILES, hydrogens last)

### Nc1ccc(C[C@@]23CCCC[C@H]2CCC3)c(S)c1

bond	length (Å)
N1-C2	1.396
C2:C3	1.394
C3:C4	1.386
C4:C5	1.399
C5-C6	1.509
C6-C7	1.552
C7-C8	1.527
C8-C9	1.533
C9-C10	1.531
C10-C11	1.532
C11-C12	1.517
C12-C13	1.523
C13-C14	1.549
C14-C15	1.550
C5:C16	1.404
C16-S17	1.778
C16:C18	1.395
C18:C2	1.392
C12-C7	1.542
C15-C7	1.533

angle	value (degrees)
N1-C2-C3	121.1
N1-C2-C18	120.7
C3-C2-C18	118.2
C2-C3-C4	120.0
C3-C4-C5	123.0
C4-C5-C6	119.5
C4-C5-C16	116.1
C6-C5-C16	124.4
C5-C6-C7	115.4
C6-C7-C8	112.0
C6-C7-C12	111.2
C6-C7-C15	110.0
C8-C7-C12	107.5
C8-C7-C15	115.3

### CC(=O)[C@@H]1O[C@@H]1c1ccc(N)cc1

bond	length (Å)
C1-C2	1.499
C2=O3	1.212
C2-C4	1.502
C4-O5	1.427
O5-C6	1.428
C6-C7	1.487
C7:C8	1.393
C8:C9	1.387
C9:C10	1.397
C10-N11	1.394
C10:C12	1.397
C12:C13	1.388
C6-C4	1.473
C13:C7	1.393

angle	value (degrees)
C1-C2-O3	123.4
C1-C2-C4	118.5
O3-C2-C4	118.1
C2-C4-O5	118.3
C2-C4-C6	120.9
O5-C4-C6	59.0
C4-O5-C6	62.1
O5-C6-C7	117.4
O5-C6-C4	58.9
C7-C6-C4	122.4
C6-C7-C8	120.6
C6-C7-C13	120.6
C8-C7-C13	118.8
C7-C8-C9	120.7